Bond dissociation enthalpies (computed, isolated molecules, 298.15 K, ±0.5 kcal/mol)

C#Cc1ccc2nc(O)[nH]c2c1:

bond: radicals formed; bond dissociation enthalpy (kcal/mol)
- C-C: [C]#C + Oc1nc2cc[c]cc2[nH]1; 140.5
- C-H: [C]#Cc1ccc2nc(O)[nH]c2c1 + hydrogen atom ([H]); 128.3
- C-O: C#Cc1ccc2n[c][nH]c2c1 + hydroxyl radical ([OH]); 121.1
- C-H: C#Cc1[c]c2[nH]c(O)nc2cc1 + hydrogen atom ([H]); 114.9
- C-H: C#Cc1c[c]c2nc(O)[nH]c2c1 + hydrogen atom ([H]); 114.8
- C-H: C#Cc1[c]cc2nc(O)[nH]c2c1 + hydrogen atom ([H]); 114.3
- N-H: C#Cc1ccc2c(c1)[N]C(O)=N2 + hydrogen atom ([H]); 93.7
- O-H: C#Cc1ccc2nc([O])[nH]c2c1 + hydrogen atom ([H]); 80.8

CCC(=O)C=CCC(C)(C)C:

- C-H: CCC(=O)[C]=CCC(C)(C)C + hydrogen atom ([H]); 109.4
- C-H: CCC(=O)C=[C]CC(C)(C)C + hydrogen atom ([H]); 107.0
- C-H: [CH2]C(C)(C)CC=CC(=O)CC + hydrogen atom ([H]); 102.0
- C-C: [CH]=CC(=O)CC + [CH2]C(C)(C)C; 101.8
- C-H: [CH2]CC(=O)C=CCC(C)(C)C + hydrogen atom ([H]); 101.7
- C-C: CC[C]=O + [CH]=CCC(C)(C)C; 96.9
- C-H: C[CH]C(=O)C=CCC(C)(C)C + hydrogen atom ([H]); 90.8
- C-C: CCC(=O)C=CC[C](C)C + methyl radical ([CH3]); 87.5
- C-H: CCC(=O)C=C[CH]C(C)(C)C + hydrogen atom ([H]); 85.6
- C-C: methyl radical ([CH3]) + [CH2]C(=O)C=CCC(C)(C)C; 84.2
- C-C: ethyl radical ([CH2]C) + CC(C)(C)CC=C[C]=O; 83.0
- C-C: [CH2]C=CC(=O)CC + tert-butyl radical (C[C](C)C); 69.8